Heats of reaction (computed, isolated molecules, 298.15 K, ±0.02 eV):

reaction                                                                         heat of reaction (eV)
CNC(C)=O (N-methylacetamide) + CO (methanol) -> CNC(=O)CO + C (methane)          -0.283
CNC(=O)C(O)Cl + Cl (hydrogen chloride) -> CNC(=O)CO + ClCl (chlorine)            1.406
CCC(C)(C)Br -> C=C(C)CC + Br (hydrogen bromide)                                  0.836
C=CCC (1-butene) + CC (ethane) -> C=C(C)CC + C (methane)                         -0.269
CCN(C)C + COCN=O -> COC(CN(C)C)N=O + C (methane)                                 -0.264
COC(Cl)(CN(C)C)N=O + Cl (hydrogen chloride) -> COC(CN(C)C)N=O + ClCl (chlorine)  1.357
CC(C)CC=NCC(O)C#N -> CC(C)CC=NCC=O + C#N (hydrogen cyanide)                      0.733
CC(CCl)CC=NCC=O + Cl (hydrogen chloride) -> CC(C)CC=NCC=O + ClCl (chlorine)      1.241